Computed bond dissociation enthalpies (gas phase, 298.15 K, ±2 kJ/mol):

**C#Cc1ncc(C(C)=O)cn1**

bond: radicals formed | bond dissociation enthalpy (kJ/mol)
- C-H: [C]#Cc1ncc(C(C)=O)cn1 + [H] | 561.0
- C-C: [C]#C + CC(=O)c1cn[c]nc1 | 557.9
- C-H: C#Cc1n[c]c(C(C)=O)cn1 + [H] | 442.3
- C-C: C#Cc1nc[c]cn1 + C[C]=O | 411.7
- C-H: C#Cc1ncc(C([CH2])=O)cn1 + [H] | 404.1
- C-C: C#Cc1ncc([C]=O)cn1 + [CH3] | 360.4

**C#Cc1ncc(C(C)C)cn1**

- C-H: [C]#Cc1ncc(C(C)C)cn1 + [H] | 559.6
- C-C: [C]#C + CC(C)c1cn[c]nc1 | 557.8
- C-H: C#Cc1n[c]c(C(C)C)cn1 + [H] | 441.5
- C-C: C#Cc1nc[c]cn1 + C[CH]C | 432.7
- C-H: C#Cc1ncc(C([CH2])C)cn1 + [H] | 425.8
- C-H: C#Cc1ncc([C](C)C)cn1 + [H] | 359.1
- C-C: C#Cc1ncc([CH]C)cn1 + [CH3] | 318.8

**C#Cc1ncc(C(F)(F)F)cn1**

- C-H: [C]#Cc1ncc(C(F)(F)F)cn1 + [H] | 561.6
- C-C: [C]#C + FC(F)(F)c1cn[c]nc1 | 558.0
- C-F: C#Cc1ncc([C](F)F)cn1 + [F] | 490.6
- C-C: C#Cc1nc[c]cn1 + F[C](F)F | 458.6
- C-H: C#Cc1n[c]c(C(F)(F)F)cn1 + [H] | 450.1